**Proton affinities, calculated (isolated molecules, 298.15 K, ±0.5 kcal/mol)**

**COC1CC(CN)OC1=O**

| ion formed | atom | proton affinity (kcal/mol) |
| --- | --- | --- |
| COC1CC(C[NH3+])OC1=O | N | 222.9 |
| COC1CC(CN)OC1=[OH+] | O | 207.6 |

**N#CCOC(=O)OCBr**

| ion formed | atom | proton affinity (kcal/mol) |
| --- | --- | --- |
| [NH+]#CCOC(=O)OCBr | N | 183.8 |
| N#CCOC(=[OH+])OCBr | O | 183.2 |
| N#CCOC(=O)[OH+]CBr | O | 161.3 |
| N#CC[OH+]C(=O)OCBr | O | 159.3 |

**FC(F)(F)C(F)(F)c1nnsn1**

| ion formed | atom | proton affinity (kcal/mol) |
| --- | --- | --- |
| FC(F)(F)C(F)(F)c1nsn[nH+]1 | N | 186.9 |
| FC(F)(F)C(F)(F)c1n[nH+]sn1 | N | 178.4 |
| FC(F)(F)C(F)(F)c1nns[nH+]1 | N | 175.0 |